Calculated geometry and vibrations of COC[C@H]1N[C@@H]1S, C4H9NOS (gas phase, Å, at the energy minimum):

Harmonic vibrations (cm^-1): 71, 87, 122, 231, 248, 262, 306, 354, 460, 480, 754, 817, 884, 926, 990, 1027, 1039, 1082, 1135, 1156, 1184, 1187, 1222, 1237, 1270, 1287, 1315, 1394, 1475, 1493, 1500, 1514, 1527, 2692, 2982, 2996, 3025, 3052, 3143, 3157, 3174, 3513
Zero-point energy: 82.6 kcal/mol
Entropy at 298.15 K (vibrations below 60 cm^-1 counted as 60): 379.1 J/(mol K)
Rotational constants (GHz): 5.119, 0.979, 0.866

16
COC[C@H]1N[C@@H]1S C4H9NOS
C 0.6008 0.7361 -0.0596
H 0.0806 2.9040 -2.9283
C 0.1673 1.1115 -1.4200
H -0.3614 0.3812 -2.0157
H 0.3242 -1.3539 -0.3439
C -1.2497 -1.8510 1.6915
O -0.9376 -0.6027 1.1184
H -2.2273 -1.7602 2.1551
C 0.3165 -0.6297 0.4790
H 0.6334 1.5334 0.6727
H 2.1059 1.6404 -1.1021
N 1.5728 0.7798 -1.1599
H -1.2827 -2.6371 0.9310
H 1.1012 -0.9218 1.1883
S -0.3301 2.8010 -1.6582
H -0.5141 -2.1310 2.4516